**Enthalpies of isomers, calculated (gas phase, 298.15 K, ±2 kJ/mol)**

C7H10N2O3:

| isomer | relative enthalpy (kJ/mol) |
| --- | --- |
| C[C@@H](CC(=O)O)C(=O)NCC#N | 0 |
| CC(=O)OCN(C=O)CCC#N | 58 |
| C#CCNC(=O)OCNC(C)=O | 153 |
| C#C[C@@H](N)C(=O)NCC(=O)OC | 210 |
| CC(=O)N[C@@H]1C[C@@H]1/C=C/[N+](=O)[O-] | 427 |

C9H9FN2:

| isomer | relative enthalpy (kJ/mol) |
| --- | --- |
| N#C[C@@H](N)Cc1ccc(F)cc1 | 0 |
| Fc1ccc([C@@H]2CCN=N2)cc1 | 90 |